# Calculated conformers (isolated molecules, atoms numbered as in the SMILES, hydrogens last, from a machine-learned potential, ±0.4 kJ/mol)

## COCCOCOCB(O)O

conformer: shape | ΔE (kJ/mol)
- 1: C1-O2-C3-C4 -176°; O2-C3-C4-O5 73°; C3-C4-O5-C6 -169°; C4-O5-C6-O7 -65°; O5-C6-O7-C8 -66°; hydrogen bond O11-H···O7 2.15 Å | 0.0
- 2: C1-O2-C3-C4 -74°; O2-C3-C4-O5 -65°; C3-C4-O5-C6 142°; C4-O5-C6-O7 -67°; O5-C6-O7-C8 -64°; hydrogen bond O11-H···O7 2.14 Å | 1.2
- 3: C1-O2-C3-C4 178°; O2-C3-C4-O5 -79°; C3-C4-O5-C6 115°; C4-O5-C6-O7 -66°; O5-C6-O7-C8 163°; hydrogen bond O10-H···O2 1.92 Å; hydrogen bond O10-H···O7 2.18 Å | 3.1

## C=CC[C@H](CC#N)C(=O)O

- 1: C1-C2-C3-C4 113°; C2-C3-C4-C5 -60°; C3-C4-C5-C6 -52°; C3-C4-C8-O9 131°; C4-C8-O10-H19 -179° | 0.0
- 2: C1-C2-C3-C4 117°; C2-C3-C4-C5 -66°; C3-C4-C5-C6 172°; C3-C4-C8-O9 94°; C4-C8-O10-H19 177° | 0.4
- 3: C1-C2-C3-C4 -114°; C2-C3-C4-C5 -180°; C3-C4-C5-C6 62°; C3-C4-C8-O9 69°; C4-C8-O10-H19 178° | 0.5
- 4: C1-C2-C3-C4 -114°; C2-C3-C4-C5 -179°; C3-C4-C5-C6 176°; C3-C4-C8-O9 69°; C4-C8-O10-H19 179° | 2.4
- 5: C1-C2-C3-C4 -108°; C2-C3-C4-C5 -54°; C3-C4-C5-C6 -50°; C3-C4-C8-O9 132°; C4-C8-O10-H19 -179° | 3.8

19
C=CC[C@H](CC#N)C(=O)O conformer 1, 0.0 kJ/mol
C 1.30 -1.32 -2.02
C 0.30 -1.49 -1.16
C 0.29 -0.94 0.23
C -0.78 0.15 0.41
C -0.57 1.34 -0.53
C 0.79 1.88 -0.44
N 1.88 2.25 -0.38
C -0.85 0.63 1.85
O -0.85 1.78 2.19
O -0.95 -0.39 2.71
H 2.18 -0.76 -1.75
H 1.25 -1.74 -3.02
H -0.58 -2.04 -1.46
H 1.27 -0.52 0.47
H 0.09 -1.73 0.95
H -1.75 -0.28 0.19
H -1.27 2.14 -0.29
H -0.74 1.03 -1.55
H -1.01 0.00 3.59

19
C=CC[C@H](CC#N)C(=O)O conformer 2, 0.4 kJ/mol
C -2.03 -0.66 2.01
C -1.31 0.32 1.48
C 0.13 0.21 1.10
C 0.35 0.39 -0.41
C -0.28 -0.76 -1.20
C -0.26 -0.51 -2.64
N -0.24 -0.28 -3.77
C 1.84 0.43 -0.67
O 2.52 -0.51 -0.97
O 2.34 1.67 -0.48
H -1.59 -1.63 2.21
H -3.07 -0.53 2.26
H -1.78 1.28 1.29
H 0.71 0.97 1.62
H 0.52 -0.77 1.41
H -0.08 1.34 -0.72
H -1.32 -0.89 -0.89
H 0.26 -1.68 -1.00
H 3.29 1.61 -0.62

19
C=CC[C@H](CC#N)C(=O)O conformer 3, 0.5 kJ/mol
C 1.35 -0.39 -2.43
C 0.17 -0.13 -1.87
C -0.01 0.72 -0.66
C -0.52 -0.09 0.55
C -0.70 0.81 1.78
C -1.68 1.86 1.54
N -2.47 2.68 1.32
C 0.49 -1.16 0.89
O 1.58 -0.94 1.35
O 0.05 -2.39 0.60
H 1.44 -1.02 -3.30
H 2.26 0.02 -2.02
H -0.73 -0.57 -2.30
H -0.73 1.52 -0.85
H 0.94 1.18 -0.38
H -1.47 -0.57 0.30
H 0.26 1.26 2.04
H -1.02 0.22 2.64
H 0.77 -3.00 0.81

19
C=CC[C@H](CC#N)C(=O)O conformer 4, 2.4 kJ/mol
C 1.63 2.36 -0.36
C 1.63 1.17 0.23
C 1.12 -0.08 -0.42
C -0.14 -0.63 0.28
C -0.60 -1.91 -0.42
C -1.73 -2.53 0.27
N -2.62 -3.00 0.83
C -1.23 0.41 0.19
O -1.78 0.72 -0.83
O -1.51 0.96 1.38
H 2.00 3.24 0.16
H 1.26 2.49 -1.36
H 2.00 1.07 1.25
H 1.88 -0.86 -0.40
H 0.87 0.12 -1.46
H 0.08 -0.83 1.33
H 0.23 -2.63 -0.45
H -0.89 -1.68 -1.44
H -2.20 1.62 1.23